## Effects of one substituent (computed, isolated molecules, 298.15 K, ±2 kJ/mol)

### Bond dissociation enthalpy

substituent,molecule,product,bond dissociation enthalpy (kJ/mol)
dimethylamino,COC(=O)NC(=O)NN(C)C,COC([NH])=O + CN(C)N[C]=O,428
acetoxy,COC(=O)NC(=O)NOC(C)=O,COC([NH])=O + CC(=O)ON[C]=O,430
acetyl,COC(=O)NC(=O)NC(C)=O,COC([NH])=O + CC(=O)N[C]=O,434
H,COC(=O)NC(N)=O,COC([NH])=O + N[C]=O,439
benzyl,COC(=O)NC(=O)NCc1ccccc1,COC([NH])=O + O=[C]NCc1ccccc1,440
oxiranyl,COC(=O)NC(=O)NC1CO1,COC([NH])=O + O=[C]NC1CO1,442
fluoromethyl,COC(=O)NC(=O)NCF,COC([NH])=O + O=[C]NCF,443
2-thienyl,COC(=O)NC(=O)Nc1cccs1,COC([NH])=O + O=[C]Nc1cccs1,445

substituent,molecule,product,bond dissociation enthalpy (kJ/mol)
aminomethyl,NCCN(C=O)CCCl,NCCN([CH]CCl)C=O + [H],382
formyl,O=CCN(C=O)CCCl,O=CCN([CH]CCl)C=O + [H],383
H,CN(C=O)CCCl,CN([CH]CCl)C=O + [H],384
4-fluorophenyl,O=CN(CCCl)Cc1ccc(F)cc1,O=CN([CH]CCl)Cc1ccc(F)cc1 + [H],384
methoxymethyl,COCCN(C=O)CCCl,COCCN([CH]CCl)C=O + [H],384
amino,NCN(C=O)CCCl,NCN([CH]CCl)C=O + [H],386
tert-butyl,CC(C)(C)CN(C=O)CCCl,CC(C)(C)CN([CH]CCl)C=O + [H],390
mercapto,O=CN(CS)CCCl,O=CN([CH]CCl)CS + [H],391
acetoxy,CC(=O)OCN(C=O)CCCl,CC(=O)OCN([CH]CCl)C=O + [H],394
dimethylamino,CN(C)CN(C=O)CCCl,CN(C)CN([CH]CCl)C=O + [H],394

### Deprotonation enthalpy

substituent,molecule,product,deprotonation enthalpy (kJ/mol)
nitro,O=C(O)CC(=O)Nc1cccc([N+](=O)[O-])c1,O=C(O)[CH-]C(=O)Nc1cccc([N+](=O)[O-])c1,1367
cyano,N#Cc1cccc(NC(=O)CC(=O)O)c1,N#Cc1cccc(NC(=O)[CH-]C(=O)O)c1,1368
methylsulfonyl,CS(=O)(=O)c1cccc(NC(=O)CC(=O)O)c1,CS(=O)(=O)c1cccc(NC(=O)[CH-]C(=O)O)c1,1370
carbamoyl,NC(=O)c1cccc(NC(=O)CC(=O)O)c1,NC(=O)c1cccc(NC(=O)[CH-]C(=O)O)c1,1376
trifluoromethyl,O=C(O)CC(=O)Nc1cccc(C(F)(F)F)c1,O=C(O)[CH-]C(=O)Nc1cccc(C(F)(F)F)c1,1377
acetyl,CC(=O)c1cccc(NC(=O)CC(=O)O)c1,CC(=O)c1cccc(NC(=O)[CH-]C(=O)O)c1,1378
bromo,O=C(O)CC(=O)Nc1cccc(Br)c1,O=C(O)[CH-]C(=O)Nc1cccc(Br)c1,1382
chloro,O=C(O)CC(=O)Nc1cccc(Cl)c1,O=C(O)[CH-]C(=O)Nc1cccc(Cl)c1,1383
methoxycarbonyl,COC(=O)c1cccc(NC(=O)CC(=O)O)c1,COC(=O)c1cccc(NC(=O)[CH-]C(=O)O)c1,1386
mercapto,O=C(O)CC(=O)Nc1cccc(S)c1,O=C(O)[CH-]C(=O)Nc1cccc(S)c1,1387
ethynyl,C#Cc1cccc(NC(=O)CC(=O)O)c1,C#Cc1cccc(NC(=O)[CH-]C(=O)O)c1,1389
acetoxy,CC(=O)Oc1cccc(NC(=O)CC(=O)O)c1,CC(=O)Oc1cccc(NC(=O)[CH-]C(=O)O)c1,1389
methylthio,CSc1cccc(NC(=O)CC(=O)O)c1,CSc1cccc(NC(=O)[CH-]C(=O)O)c1,1389
aminomethyl,NCc1cccc(NC(=O)CC(=O)O)c1,NCc1cccc(NC(=O)[CH-]C(=O)O)c1,1392
vinyl,C=Cc1cccc(NC(=O)CC(=O)O)c1,C=Cc1cccc(NC(=O)[CH-]C(=O)O)c1,1394
H,O=C(O)CC(=O)Nc1ccccc1,O=C(O)[CH-]C(=O)Nc1ccccc1,1398
cyclopropyl,O=C(O)CC(=O)Nc1cccc(C2CC2)c1,O=C(O)[CH-]C(=O)Nc1cccc(C2CC2)c1,1399
ethyl,CCc1cccc(NC(=O)CC(=O)O)c1,CCc1cccc(NC(=O)[CH-]C(=O)O)c1,1399
amino,Nc1cccc(NC(=O)CC(=O)O)c1,Nc1cccc(NC(=O)[CH-]C(=O)O)c1,1402
dimethylamino,CN(C)c1cccc(NC(=O)CC(=O)O)c1,CN(C)c1cccc(NC(=O)[CH-]C(=O)O)c1,1403